Conformers, calculated (isolated molecules, atoms numbered as in the SMILES, hydrogens last, ±0.4 kJ/mol)

**CC(=O)n1nnc2c1[C@H](S(N)(=O)=O)C2**

conformer: shape | ΔE (kJ/mol)
1: C1-C2-N4-N5 7°; C8-C9-S10-N11 74°; C9-S10-N11-H19 77°; hydrogen bond N11-H···O3 2.12 Å | 0.0
2: C1-C2-N4-N5 9°; C8-C9-S10-N11 80°; C9-S10-N11-H19 145°; hydrogen bond N11-H···O3 2.23 Å | 4.4
3: C1-C2-N4-N5 -4°; C8-C9-S10-N11 -49°; C9-S10-N11-H19 -120° | 14.7
4: C1-C2-N4-N5 -6°; C8-C9-S10-N11 -166°; C9-S10-N11-H19 -116° | 15.6

**CC(=O)n1nncc1OC(=O)c1nscc1B(O)OC(=O)O**

1: C1-C2-N4-N5 8°; C7-C8-O9-C10 13°; C8-O9-C10-O11 -6°; O9-C10-C12-N13 141°; C15-C16-B17-O18 -26°; hydrogen bond O18-H···O21 1.90 Å | 0.0
2: C1-C2-N4-N5 -7°; C7-C8-O9-C10 115°; C8-O9-C10-O11 -8°; O9-C10-C12-N13 31°; C15-C16-B17-O18 26°; hydrogen bond O18-H···O21 1.88 Å | 2.9
3: C1-C2-N4-N5 2°; C7-C8-O9-C10 -116°; C8-O9-C10-O11 7°; O9-C10-C12-N13 16°; C15-C16-B17-O18 54°; hydrogen bond O18-H···O21 1.88 Å | 4.5
4: C1-C2-N4-N5 3°; C7-C8-O9-C10 14°; C8-O9-C10-O11 2°; O9-C10-C12-N13 38°; C15-C16-B17-O18 29°; hydrogen bond O18-H···O21 1.88 Å | 11.3
5: C1-C2-N4-N5 9°; C7-C8-O9-C10 -1°; C8-O9-C10-O11 1°; O9-C10-C12-N13 158°; C15-C16-B17-O18 118° | 25.6

**CC(=O)n1nnnc1NS(=O)(=O)[C@H]1C[C@H](C)C[C@H]1C(=O)O**

1: C1-C2-N4-N5 -5°; N7-C8-N9-S10 8°; C8-N9-S10-O11 53°; N9-S10-C13-C14 -171°; C17-C18-C19-O20 31°; hydrogen bond N9-H···O3 2.11 Å | 0.0
2: C1-C2-N4-N5 4°; N7-C8-N9-S10 -30°; C8-N9-S10-O11 -40°; N9-S10-C13-C14 70°; C17-C18-C19-O20 6°; hydrogen bond N9-H···O3 2.08 Å | 6.9
3: C1-C2-N4-N5 -3°; N7-C8-N9-S10 30°; C8-N9-S10-O11 24°; N9-S10-C13-C14 66°; C17-C18-C19-O20 30°; hydrogen bond N9-H···O3 2.03 Å | 11.7
4: C1-C2-N4-N5 17°; N7-C8-N9-S10 -119°; C8-N9-S10-O11 -15°; N9-S10-C13-C14 160°; C17-C18-C19-O20 177°; hydrogen bond N9-H···O20 2.08 Å | 13.5
5: C1-C2-N4-N5 -28°; N7-C8-N9-S10 113°; C8-N9-S10-O11 36°; N9-S10-C13-C14 -68°; C17-C18-C19-O20 34°; hydrogen bond N9-H···O20 2.02 Å | 17.0

**CC(=O)n1nnnc1NS(=O)(=O)[C@H]1C[C@H](C)C[C@@H]1C(=O)O**

1: C1-C2-N4-N5 -4°; N7-C8-N9-S10 -17°; C8-N9-S10-O11 58°; N9-S10-C13-C14 172°; C17-C18-C19-O20 -132°; hydrogen bond N9-H···O3 2.03 Å | 0.0
2: C1-C2-N4-N5 -3°; N7-C8-N9-S10 -20°; C8-N9-S10-O11 -172°; N9-S10-C13-C14 172°; C17-C18-C19-O20 -65°; hydrogen bond N9-H···O3 2.07 Å | 3.4
3: C1-C2-N4-N5 3°; N7-C8-N9-S10 -27°; C8-N9-S10-O11 -172°; N9-S10-C13-C14 65°; C17-C18-C19-O20 -89°; hydrogen bond N9-H···O3 2.07 Å | 8.2
4: C1-C2-N4-N5 4°; N7-C8-N9-S10 -36°; C8-N9-S10-O11 -153°; N9-S10-C13-C14 -64°; C17-C18-C19-O20 -94°; hydrogen bond N9-H···O3 2.03 Å | 9.6
5: C1-C2-N4-N5 5°; N7-C8-N9-S10 -45°; C8-N9-S10-O11 -16°; N9-S10-C13-C14 176°; C17-C18-C19-O20 -57°; hydrogen bond N9-H···O3 2.04 Å; hydrogen bond O21-H···N7 1.98 Å | 10.6